Isomers (calculated, isolated molecules, 298.15 K, ±0.3 kcal/mol)

C5H9BrF3N3O

isomer: relative enthalpy (kcal/mol)
- NN[C@@H]1[C@H](Br)CN[C@@H]1OC(F)(F)F: 0.0
- NN[C@H]1[C@@H](OC(F)(F)F)NC[C@@H]1Br: 0.0
- NN[C@@H]1[C@@H](Br)CN[C@H]1OC(F)(F)F: 1.5
- NN[C@@H]1[C@@H](OC(F)(F)F)NC[C@@H]1Br: 2.0

C3H6N2O3S

- CONC(=S)NC(=O)O: 0.0
- N#CCNS(=O)(=O)CO: 1.2
- NC(=O)CSC[N+](=O)[O-]: 31.0
- O=C(CS)NC[N+](=O)[O-]: 31.1
- NCOC(=S)C[N+](=O)[O-]: 51.4
- C[S@@](=O)[C@@H]1N[C@H]1[N+](=O)[O-]: 85.1

C15H20FN3O4S

- Nc1ccc(S(N)(=O)=O)c(OC(=O)[C@@H]2CCC[C@H]3CNC[C@@H]32)c1F: 0.0
- Nc1ccc(S(N)(=O)=O)c(OC(=O)[C@@H]2CCC[C@@H]3CNC[C@H]32)c1F: 1.2
- Nc1ccc(S(N)(=O)=O)c(OC(=O)[C@@H]2CCC[C@H]3CNC[C@H]32)c1F: 1.6
- Nc1ccc(S(N)(=O)=O)c(OC(=O)[C@@H]2CCC[C@@H]3CNC[C@@H]32)c1F: 3.1

C12H22O

- C1CCC[C@@H]2OCCCC[C@H]2CC1: 0.0
- C1CCC[C@@H]2OCCCC[C@@H]2CC1: 0.7